# Reaction enthalpies from bond strengths (computed, gas phase, 298.15 K, bond dissociation enthalpies in kJ/mol, machine-learned potential, ±2 kJ/mol)

FC1CCc2scnc2C1 + hydrogen chloride (Cl) → FC1Cc2ncsc2C(Cl)C1 + hydrogen ([H][H]): ΔH 63.9 kJ/mol
  broken: C-H in FC1CCc2scnc2C1 358.4, Cl-H in hydrogen chloride (Cl) 431.1
  formed: C-Cl in FC1Cc2ncsc2C(Cl)C1 290.2, H-H in hydrogen ([H][H]) 435.4